# Proton affinities (calculated, gas phase, 298.15 K, from a machine-learned potential, ±2 kJ/mol)

## CCC(=O)c1cccc(OC(C)=O)c1

ion formed: atom, proton affinity (kJ/mol)
CCC(=[OH+])c1cccc(OC(C)=O)c1: O, 865
CCC(=O)c1cccc(OC(C)=[OH+])c1: O, 835

## mercaptocyclohexane (SC1CCCCC1)

[SH2+]C1CCCCC1: S, 816

## C=CCOC(=O)C(O)C(C)(C)C

C=CCOC(=[OH+])C(O)C(C)(C)C: O, 865
C=CC[OH+]C(=O)C(O)C(C)(C)C: O, 794

## CCc1nc2ccc(N(C)C)cc2[nH]1

CCc1[nH]c2cc(N(C)C)ccc2[nH+]1: N, 1006
CCc1nc2ccc([NH+](C)C)cc2[nH]1: N, 963

## COC(O)(CS)OC(F)(F)F

C[OH+]C(O)(CS)OC(F)(F)F: O, 781
COC(O)(C[SH2+])OC(F)(F)F: S, 779
COC([OH2+])(CS)OC(F)(F)F: O, 761

## C=CCCCCC(C)=O

C=CCCCCC(C)=[OH+]: O, 837

## Clc1cc(Cc2ccccc2)n[nH]1

Clc1cc(Cc2ccccc2)[nH+][nH]1: N, 917

## O=C(O)C1=NOCC1

O=C(O)C1=[NH+]OCC1: N, 835
OC(=[OH+])C1=NOCC1: O, 812
O=C(O)C1=N[OH+]CC1: O, 753
O=C([OH2+])C1=NOCC1: O, 729